# Reaction enthalpies from bond strengths (computed, isolated molecules, 298.15 K, bond dissociation enthalpies in kcal/mol, from a machine-learned potential, ±0.6 kcal/mol)

OCc1ccc2c(C3CC3)c[nH]c2c1 + [H][H] → C1CC1 + OCc1ccc2cc[nH]c2c1; broken C-C in OCc1ccc2c(C3CC3)c[nH]c2c1 119.3, H-H in [H][H] 104.1; formed C-H in C1CC1 108.7, C-H in OCc1ccc2cc[nH]c2c1 119.8; ΔH 223.4 - 228.5 = -5.1 kcal/mol